Calculated forces (±0.009 eV/Å), one bond to hydrogen stretched or pressed. Atoms in the order of the SMILES, hydrogens last

molecule,bond,relaxed length (Å),length (Å),"force on H, away from its neighbour (eV/Å)",energy above the relaxed shape (eV)
C/C=C/C=C\C=C/c1ccc(Cl)cc1,C14–H27,1.080,1.296,-4.206,0.556
N#CCC[C@H](C(=O)O)c1ccc(C(F)(F)F)cc1,C5–H23,1.091,0.961,6.306,0.361